Bond lengths and angles (calculated, isolated molecules, atoms numbered as in the SMILES, hydrogens last):

CC(=O)O[C@H]1[C@@H]2C=C[C@@H]21:

bond: length (Å)
C1-C2: 1.498
C2=O3: 1.201
C2-O4: 1.356
O4-C5: 1.407
C5-C6: 1.512
C6-C7: 1.508
C7=C8: 1.347
C8-C9: 1.510
C9-C5: 1.504
C9-C6: 1.527

angle: value (degrees)
C1-C2-O3: 126.1
C1-C2-O4: 110.5
O3-C2-O4: 123.3
C2-O4-C5: 114.9
O4-C5-C6: 115.7
O4-C5-C9: 113.0
C6-C5-C9: 60.9
C5-C6-C7: 107.1
C5-C6-C9: 59.3
C7-C6-C9: 86.7
C6-C7-C8: 93.4
C7-C8-C9: 93.4
C8-C9-C5: 107.1
C8-C9-C6: 86.5

C=C[C@@H](N/C=C/[SiH3])c1cccs1:

bond: length (Å)
C1=C2: 1.331
C2-C3: 1.509
C3-N4: 1.446
N4-C5: 1.372
C5=C6: 1.348
C6-Si7: 1.835
C3-C8: 1.508
C8:C9: 1.366
C9:C10: 1.423
C10:C11: 1.364
C11:S12: 1.713
S12:C8: 1.719

angle: value (degrees)
C1-C2-C3: 125.4
C2-C3-N4: 107.8
C2-C3-C8: 113.7
N4-C3-C8: 112.9
C3-N4-C5: 122.6
N4-C5-C6: 127.0
C5-C6-Si7: 120.8
C3-C8-C9: 128.4
C3-C8-S12: 120.7
C9-C8-S12: 110.9
C8-C9-C10: 112.9
C9-C10-C11: 112.4
C10-C11-S12: 111.4
C11-S12-C8: 92.3

C[Si](C)(C)[C@@H]1C[C@@H]1/N=C\C1CCC1:

bond: length (Å)
C1-Si2: 1.872
Si2-C3: 1.865
Si2-C4: 1.869
Si2-C5: 1.866
C5-C6: 1.511
C6-C7: 1.498
C7-N8: 1.424
N8=C9: 1.274
C9-C10: 1.500
C10-C11: 1.544
C11-C12: 1.543
C12-C13: 1.543
C7-C5: 1.520
C13-C10: 1.555

angle: value (degrees)
C1-Si2-C3: 109.0
C1-Si2-C4: 109.2
C1-Si2-C5: 106.7
C3-Si2-C4: 110.5
C3-Si2-C5: 111.8
C4-Si2-C5: 109.5
Si2-C5-C6: 122.6
Si2-C5-C7: 122.3
C6-C5-C7: 59.2
C5-C6-C7: 60.7
C6-C7-N8: 116.0
C6-C7-C5: 60.1
N8-C7-C5: 116.0
C7-N8-C9: 118.9

C[Si](C)(C)[C@@H]1C[C@H]1/N=C\C1CCC1:

bond: length (Å)
C1-Si2: 1.868
Si2-C3: 1.871
Si2-C4: 1.868
Si2-C5: 1.856
C5-C6: 1.510
C6-C7: 1.497
C7-N8: 1.424
N8=C9: 1.274
C9-C10: 1.501
C10-C11: 1.555
C11-C12: 1.543
C12-C13: 1.543
C7-C5: 1.519
C13-C10: 1.545

angle: value (degrees)
C1-Si2-C3: 109.4
C1-Si2-C4: 109.8
C1-Si2-C5: 109.5
C3-Si2-C4: 109.4
C3-Si2-C5: 109.4
C4-Si2-C5: 109.3
Si2-C5-C6: 122.0
Si2-C5-C7: 120.8
C6-C5-C7: 59.2
C5-C6-C7: 60.7
C6-C7-N8: 115.9
C6-C7-C5: 60.1
N8-C7-C5: 115.3
C7-N8-C9: 118.6

O=[N+]([O-])BCc1ccco1:

bond: length (Å)
O1=N2: 1.238
N2-O3: 1.217
N2-B4: 1.516
B4-C5: 1.549
C5-C6: 1.498
C6:C7: 1.363
C7:C8: 1.431
C8:C9: 1.354
C9:O10: 1.361
O10:C6: 1.362

angle: value (degrees)
O1-N2-O3: 125.4
O1-N2-B4: 105.3
O3-N2-B4: 129.3
N2-B4-C5: 118.2
B4-C5-C6: 94.6
C5-C6-C7: 132.7
C5-C6-O10: 116.9
C7-C6-O10: 110.1
C6-C7-C8: 106.3
C7-C8-C9: 106.0
C8-C9-O10: 110.7
C9-O10-C6: 106.8

NC(=O)[C@@H]1C=C(c2ccco2)C1:

bond: length (Å)
N1-C2: 1.359
C2=O3: 1.216
C2-C4: 1.513
C4-C5: 1.514
C5=C6: 1.348
C6-C7: 1.434
C7:C8: 1.363
C8:C9: 1.428
C9:C10: 1.356
C10:O11: 1.358
C6-C12: 1.513
C12-C4: 1.573
O11:C7: 1.365

angle: value (degrees)
N1-C2-O3: 122.7
N1-C2-C4: 115.3
O3-C2-C4: 122.0
C2-C4-C5: 119.2
C2-C4-C12: 113.3
C5-C4-C12: 85.8
C4-C5-C6: 94.2
C5-C6-C7: 135.4
C5-C6-C12: 94.3
C7-C6-C12: 130.3
C6-C7-C8: 132.0
C6-C7-O11: 118.0
C8-C7-O11: 110.0
C7-C8-C9: 106.4